Computed deprotonation enthalpy by substituent (gas phase, 298.15 K, machine-learned potential, ±0.5 kcal/mol):

substituent: molecule, product, deprotonation enthalpy (kcal/mol)
- carboxymethyl: O=C(O)CC1CC(=O)N1, O=C(O)CC1CC(=O)[N-]1, 338.2
- carboxy: O=C1CC(C(=O)O)N1, O=C1CC(C(=O)O)[N-]1, 338.6
- nitro: O=C1CC([N+](=O)[O-])N1, O=C1CC([N+](=O)[O-])[N-]1, 339.4
- trifluoromethoxy: O=C1CC(OC(F)(F)F)N1, O=C1CC(OC(F)(F)F)[N-]1, 344.0
- 4-nitrophenyl: O=C1CC(c2ccc([N+](=O)[O-])cc2)N1, O=C1CC(c2ccc([N+](=O)[O-])cc2)[N-]1, 344.5
- 4-cyanophenyl: N#Cc1ccc(C2CC(=O)N2)cc1, N#Cc1ccc(C2CC(=O)[N-]2)cc1, 345.2
- carbamoyl: NC(=O)C1CC(=O)N1, NC(=O)C1CC(=O)[N-]1, 345.5
- cyanomethyl: N#CCC1CC(=O)N1, N#CCC1CC(=O)[N-]1, 346.5
- trifluoromethyl: O=C1CC(C(F)(F)F)N1, O=C1CC(C(F)(F)F)[N-]1, 346.6
- phenoxy: O=C1CC(Oc2ccccc2)N1, O=C1CC(Oc2ccccc2)[N-]1, 347.2
- 4-(trifluoromethyl)phenyl: O=C1CC(c2ccc(C(F)(F)F)cc2)N1, O=C1CC(c2ccc(C(F)(F)F)cc2)[N-]1, 347.7
- 4-pyridyl: O=C1CC(c2ccncc2)N1, O=C1CC(c2ccncc2)[N-]1, 348.7
- acetoxy: CC(=O)OC1CC(=O)N1, CC(=O)OC1CC(=O)[N-]1, 349.7
- 4-chlorophenyl: O=C1CC(c2ccc(Cl)cc2)N1, O=C1CC(c2ccc(Cl)cc2)[N-]1, 350.0
- dihydroxyboryl: O=C1CC(B(O)O)N1, O=C1CC(B(O)O)[N-]1, 350.4
- chloromethyl: O=C1CC(CCl)N1, O=C1CC(CCl)[N-]1, 350.5
- hydroxymethyl: O=C1CC(CO)N1, O=C1CC(CO)[N-]1, 350.5
- 4-fluorophenyl: O=C1CC(c2ccc(F)cc2)N1, O=C1CC(c2ccc(F)cc2)[N-]1, 351.1
- dimethylphosphino: CP(C)C1CC(=O)N1, CP(C)C1CC(=O)[N-]1, 351.4
- methoxycarbonyl: COC(=O)C1CC(=O)N1, COC(=O)C1CC(=O)[N-]1, 352.1
- hydroxy: O=C1CC(O)N1, O=C1CC(O)[N-]1, 352.2
- 2-thienyl: O=C1CC(c2cccs2)N1, O=C1CC(c2cccs2)[N-]1, 352.2
- 2-furyl: O=C1CC(c2ccco2)N1, O=C1CC(c2ccco2)[N-]1, 352.7
- ethynyl: C#CC1CC(=O)N1, C#CC1CC(=O)[N-]1, 352.8
- 2-oxopropyl: CC(=O)CC1CC(=O)N1, CC(=O)CC1CC(=O)[N-]1, 353.3
- methoxy: COC1CC(=O)N1, COC1CC(=O)[N-]1, 353.6
- phenyl: O=C1CC(c2ccccc2)N1, O=C1CC(c2ccccc2)[N-]1, 353.7
- propargyl: C#CCC1CC(=O)N1, C#CCC1CC(=O)[N-]1, 354.1
- 4-methoxyphenyl: COc1ccc(C2CC(=O)N2)cc1, COc1ccc(C2CC(=O)[N-]2)cc1, 354.4
- 4-methylphenyl: Cc1ccc(C2CC(=O)N2)cc1, Cc1ccc(C2CC(=O)[N-]2)cc1, 354.5
- aminomethyl: NCC1CC(=O)N1, NCC1CC(=O)[N-]1, 354.8
- benzyl: O=C1CC(Cc2ccccc2)N1, O=C1CC(Cc2ccccc2)[N-]1, 355.1
- dimethylamino: CN(C)C1CC(=O)N1, CN(C)C1CC(=O)[N-]1, 355.4
- 4-aminophenyl: Nc1ccc(C2CC(=O)N2)cc1, Nc1ccc(C2CC(=O)[N-]2)cc1, 355.9
- vinyl: C=CC1CC(=O)N1, C=CC1CC(=O)[N-]1, 356.3
- allyl: C=CCC1CC(=O)N1, C=CCC1CC(=O)[N-]1, 356.3
- tert-butyl: CC(C)(C)C1CC(=O)N1, CC(C)(C)C1CC(=O)[N-]1, 356.8
- cyclobutyl: O=C1CC(C2CCC2)N1, O=C1CC(C2CCC2)[N-]1, 356.9
- ethyl: CCC1CC(=O)N1, CCC1CC(=O)[N-]1, 358.2
- H: O=C1CCN1, O=C1CC[N-]1, 360.0

- cyanomethyl: CC(=O)NCC(O)CC#N, CC(=O)NCC([O-])CC#N, 350.3
- hydroxy: CC(=O)NCC(O)O, CC(=O)NCC([O-])O, 353.0
- chloromethyl: CC(=O)NCC(O)CCl, CC(=O)NCC([O-])CCl, 353.4
- propargyl: C#CCC(O)CNC(C)=O, C#CCC([O-])CNC(C)=O, 357.8
- trimethylsilyl: CC(=O)NCC(O)[Si](C)(C)C, CC(=O)NCC([O-])[Si](C)(C)C, 358.1
- hydroxymethyl: CC(=O)NCC(O)CO, CC(=O)NCC([O-])CO, 358.3
- amino: CC(=O)NCC(N)O, CC(=O)NCC(N)[O-], 360.9
- H: CC(=O)NCCO, CC(=O)NCC[O-], 362.4